Calculated enthalpies of isomers (gas phase, 298.15 K, ±0.3 kcal/mol)

C14H19N2O3P

isomer,ΔH relative to the lowest isomer listed (kcal/mol)
CP(C)c1ccc(/N=C/[C@H]2C[C@H]3[C@@H](C[C@H]3C(=O)O)N2)o1,26.2
CP(C)c1ccc(/N=C/[C@H]2C[C@H]3[C@@H](C[C@@H]3C(=O)O)N2)o1,25.0
CP(C)c1ccc(/N=C/[C@H]2C[C@@H]3[C@@H](C[C@H]3C(=O)O)N2)o1,1.9
CP(C)c1ccc(/N=C/[C@H]2C[C@@H]3[C@H](C(=O)O)C[C@@H]3N2)o1,0.0

C13H10N2O2

isomer,ΔH relative to the lowest isomer listed (kcal/mol)
N#C[C@@H]1C=C[C@@H](c2ccc([N+](=O)[O-])cc2)C=C1,0.3
N#C[C@@H]1C=C[C@H](c2ccc([N+](=O)[O-])cc2)C=C1,0.0

C18H27NSSi

isomer,ΔH relative to the lowest isomer listed (kcal/mol)
CS[C@H]1CCC[C@H]1C#Cc1cccc(CN)c1[Si](C)(C)C,1.2
CS[C@H]1CCC[C@@H]1C#Cc1cccc(CN)c1[Si](C)(C)C,0.0

C12H13FO3

isomer,ΔH relative to the lowest isomer listed (kcal/mol)
COCCOC(=O)/C=C\c1ccc(F)cc1,4.3
COCCOC(=O)/C=C/c1ccc(F)cc1,0.0

C11H9F3O2

isomer,ΔH relative to the lowest isomer listed (kcal/mol)
O=C1OC[C@H](C(F)(F)F)[C@@H]1c1ccccc1,2.4
O=C1OC[C@H](C(F)(F)F)[C@H]1c1ccccc1,0.0

C8H9NOS2

isomer,ΔH relative to the lowest isomer listed (kcal/mol)
CSCC(=O)/N=C\c1cccs1,3.5
CSCC(=O)/N=C/c1cccs1,0.0